**Tautomeric equilibria, computed (gas phase, 298.15 K, from a machine-learned potential, ±0.5 kcal/mol)**

tautomer A,tautomer B,ΔH (A to B) (kcal/mol),ΔG (A to B) (kcal/mol),B at equilibrium (%)
CN(C)CNC(=O)C=CO,CN(C)CNC(=O)CC=O,2.4,1.5,7
CN(C)CN=C(O)C=CO,CN(C)CNC(=O)CC=O,-6.6,-8.2,>99
CN(C)CNC(O)=CC=O,CN(C)CNC(=O)CC=O,-3.0,-4.1,>99
CN(C)CN=C(O)CC=O,CN(C)CNC(=O)CC=O,-10.8,-11.1,>99